Calculated tautomers (gas phase, 298.15 K, machine-learned potential, ±1.9 kJ/mol):

tautomer A	tautomer B	ΔH (A to B) (kJ/mol)	ΔG (A to B) (kJ/mol)
CS(=O)(=O)CNC(O)=CCc1ccccc1	CS(=O)(=O)CNC(=O)CCc1ccccc1	-112	-112
CS(=O)(=O)CN=C(O)CCc1ccccc1	CS(=O)(=O)CNC(=O)CCc1ccccc1	-52	-55
CS(=O)(=O)CN=C(O)CCl	CS(=O)(=O)CNC(=O)CCl	-53	-56
CS(=O)(=O)CNC(O)=CCl	CS(=O)(=O)CNC(=O)CCl	-95	-98
CS(=O)(=O)CNC(O)=CF	CS(=O)(=O)CNC(=O)CF	-114	-115
CS(=O)(=O)CN=C(O)CF	CS(=O)(=O)CNC(=O)CF	-59	-62